# Calculated bond dissociation enthalpy by substituent (isolated molecules, 298.15 K, from a machine-learned potential, ±0.5 kcal/mol)

substituent: molecule, product, bond dissociation enthalpy (kcal/mol)
methoxycarbonyl: C=CNC(C(=O)O)C(=O)OC, C=CNC([C]=O)C(=O)OC + [OH], 108.8
mercapto: C=CNC(S)C(=O)O, C=CNC(S)[C]=O + [OH], 109.9
H: C=CNCC(=O)O, C=CNC[C]=O + [OH], 110.1
vinyl: C=CNC(C=C)C(=O)O, C=CNC([C]=O)C=C + [OH], 110.3
4-(trifluoromethyl)phenyl: C=CNC(C(=O)O)c1ccc(C(F)(F)F)cc1, C=CNC([C]=O)c1ccc(C(F)(F)F)cc1 + [OH], 110.4
4-nitrophenyl: C=CNC(C(=O)O)c1ccc([N+](=O)[O-])cc1, C=CNC([C]=O)c1ccc([N+](=O)[O-])cc1 + [OH], 110.6
cyano: C=CNC(C#N)C(=O)O, C=CNC([C]=O)C#N + [OH], 110.6
hydroxy: C=CNC(O)C(=O)O, C=CNC(O)[C]=O + [OH], 111.1

carbamoyl: NC(=O)c1ccc(-c2ccccc2)cc1, NC(=O)c1[c]cc(-c2ccccc2)cc1 + [H], 110.7
methylthio: CSc1ccc(-c2ccccc2)cc1, CSc1[c]cc(-c2ccccc2)cc1 + [H], 111.1
dimethylphosphoryl: CP(C)(=O)c1ccc(-c2ccccc2)cc1, CP(C)(=O)c1[c]cc(-c2ccccc2)cc1 + [H], 111.3
cyclopropyl: c1ccc(-c2ccc(C3CC3)cc2)cc1, [c]1cc(-c2ccccc2)ccc1C1CC1 + [H], 112.0
isopropyl: CC(C)c1ccc(-c2ccccc2)cc1, CC(C)c1[c]cc(-c2ccccc2)cc1 + [H], 112.4
ethyl: CCc1ccc(-c2ccccc2)cc1, CCc1[c]cc(-c2ccccc2)cc1 + [H], 112.5
azidocarbonyl: [N-]=[N+]=NC(=O)c1ccc(-c2ccccc2)cc1, [N-]=[N+]=NC(=O)c1[c]cc(-c2ccccc2)cc1 + [H], 113.5
nitroamino: O=[N+]([O-])Nc1ccc(-c2ccccc2)cc1, O=[N+]([O-])Nc1[c]cc(-c2ccccc2)cc1 + [H], 113.6
acetoxy: CC(=O)Oc1ccc(-c2ccccc2)cc1, CC(=O)Oc1[c]cc(-c2ccccc2)cc1 + [H], 113.6
carboxy: O=C(O)c1ccc(-c2ccccc2)cc1, O=C(O)c1[c]cc(-c2ccccc2)cc1 + [H], 113.8
peroxycarboxy: O=C(OO)c1ccc(-c2ccccc2)cc1, O=C(OO)c1[c]cc(-c2ccccc2)cc1 + [H], 113.9
ethynyl: C#Cc1ccc(-c2ccccc2)cc1, C#Cc1[c]cc(-c2ccccc2)cc1 + [H], 113.9
nitrosooxy: O=NOc1ccc(-c2ccccc2)cc1, O=NOc1[c]cc(-c2ccccc2)cc1 + [H], 114.0
hydroxy: Oc1ccc(-c2ccccc2)cc1, Oc1[c]cc(-c2ccccc2)cc1 + [H], 114.7
phosphonooxy: O=P(O)(O)Oc1ccc(-c2ccccc2)cc1, O=P(O)(O)Oc1[c]cc(-c2ccccc2)cc1 + [H], 114.9

2-furyl: FCC(Cl)CCc1ccco1, [CH2]C(Cl)CF + [CH2]c1ccco1, 76.5
ethynyl: C#CCCC(Cl)CF, C#C[CH2] + [CH2]C(Cl)CF, 79.5
phenyl: FCC(Cl)CCc1ccccc1, [CH2]C(Cl)CF + [CH2]c1ccccc1, 79.6
dimethylamino: CN(C)CCC(Cl)CF, [CH2]N(C)C + [CH2]C(Cl)CF, 82.5
H: CCC(Cl)CF, [CH3] + [CH2]C(Cl)CF, 91.2
methylsulfonyl: CS(=O)(=O)CCC(Cl)CF, [CH2]S(C)(=O)=O + [CH2]C(Cl)CF, 93.5
trifluoromethyl: FCC(Cl)CCC(F)(F)F, [CH2]C(Cl)CF + [CH2]C(F)(F)F, 93.7